## Bond dissociation enthalpies of CSCOC(=O)C(N)S, calculated (gas phase, 298.15 K, some bonds left out, from a machine-learned potential, ±0.5 kcal/mol)

bond	radicals formed	bond dissociation enthalpy (kcal/mol)
N-H	CSCOC(=O)C([NH])S + hydrogen atom ([H])	103.4
C-O	CSC[O] + NC(S)[C]=O	98.0
C-H	[CH2]SCOC(=O)C(N)S + hydrogen atom ([H])	94.5
C-H	CS[CH]OC(=O)C(N)S + hydrogen atom ([H])	94.5
S-H	CSCOC(=O)C(N)[S] + hydrogen atom ([H])	88.8
C-C	CSCO[C]=O + N[CH]S	82.7
C-H	CSCOC(=O)[C](N)S + hydrogen atom ([H])	79.6
C-S	methyl radical ([CH3]) + NC(S)C(=O)OC[S]	73.8
C-S	C[S] + [CH2]OC(=O)C(N)S	73.2
C-N	CSCOC(=O)[CH]S + amino radical ([NH2])	72.3
C-S	CSCOC(=O)[CH]N + sulfanyl radical ([SH])	56.2